**Vibrations, calculated (isolated molecules, harmonic)**

CC[C@H]1C[C@@H](C(=O)O)CC[C@@H]1Cl, C9H15ClO2

Harmonic vibrations (cm^-1): 30, 62, 73, 121, 134, 194, 209, 226, 258, 280, 329, 376, 421, 434, 473, 475, 507, 604, 655, 745, 758, 795, 820, 875, 889, 923, 957, 991, 1008, 1028, 1065, 1079, 1110, 1127, 1138, 1158, 1179, 1190, 1241, 1249, 1278, 1291, 1312, 1319, 1328, 1351, 1369, 1373, 1378, 1386, 1406, 1420, 1432, 1490, 1497, 1498, 1506, 1510, 1519, 1813, 3005, 3015, 3026, 3039, 3039, 3042, 3052, 3064, 3092, 3099, 3105, 3107, 3113, 3124, 3771
Zero-point energy: 612 kJ/mol
Entropy at 298.15 K (vibrations below 60 cm^-1 counted as 60): 465.1 J/(mol K)
Rotational constants (GHz): 1.196, 0.487, 0.368

CC[C@H]1C[C@H](C(N)=O)CC[C@H]1OC, C10H19NO2

Harmonic vibrations (cm^-1): 33, 48, 62, 92, 110, 156, 186, 192, 238, 258, 268, 297, 327, 352, 376, 420, 430, 476, 509, 561, 566, 622, 664, 719, 772, 805, 821, 881, 894, 930, 939, 974, 1006, 1050, 1058, 1061, 1086, 1111, 1126, 1141, 1148, 1177, 1182, 1186, 1212, 1240, 1258, 1290, 1296, 1313, 1334, 1349, 1366, 1378, 1385, 1395, 1404, 1416, 1419, 1422, 1475, 1479, 1489, 1492, 1500, 1505, 1509, 1516, 1521, 1626, 1758, 2989, 2996, 3005, 3018, 3028, 3034, 3040, 3049, 3052, 3060, 3076, 3084, 3098, 3107, 3110, 3116, 3131, 3604, 3742
Zero-point energy: 754 kJ/mol
Entropy at 298.15 K (vibrations below 60 cm^-1 counted as 60): 493.2 J/(mol K)
Rotational constants (GHz): 1.144, 0.587, 0.458

CC[C@H]1C[C@H](C(N)=O)CC[C@@H]1OC, C10H19NO2

Harmonic vibrations (cm^-1): 31, 51, 64, 76, 87, 168, 187, 206, 230, 245, 263, 304, 339, 354, 378, 418, 425, 490, 495, 522, 534, 582, 633, 725, 773, 808, 837, 863, 913, 942, 956, 972, 1023, 1038, 1064, 1090, 1095, 1107, 1123, 1140, 1157, 1170, 1183, 1195, 1224, 1245, 1252, 1287, 1307, 1318, 1330, 1341, 1348, 1377, 1378, 1390, 1394, 1409, 1414, 1418, 1480, 1483, 1500, 1501, 1505, 1508, 1513, 1518, 1521, 1626, 1755, 2934, 2998, 3004, 3018, 3024, 3029, 3032, 3040, 3045, 3062, 3069, 3092, 3096, 3108, 3116, 3119, 3134, 3610, 3749
Zero-point energy: 753 kJ/mol
Entropy at 298.15 K (vibrations below 60 cm^-1 counted as 60): 497.1 J/(mol K)
Rotational constants (GHz): 0.947, 0.635, 0.451

CC[C@H]1C[C@@H](C(N)=O)CC[C@@H]1OC, C10H19NO2

Harmonic vibrations (cm^-1): 22, 53, 63, 69, 110, 116, 138, 177, 192, 224, 242, 256, 288, 330, 350, 382, 446, 467, 517, 521, 540, 592, 644, 759, 787, 802, 860, 879, 907, 954, 973, 994, 1028, 1038, 1066, 1072, 1084, 1118, 1124, 1150, 1164, 1179, 1182, 1186, 1228, 1245, 1266, 1286, 1300, 1315, 1328, 1342, 1355, 1372, 1376, 1384, 1398, 1414, 1420, 1435, 1480, 1492, 1496, 1500, 1503, 1507, 1509, 1517, 1520, 1625, 1762, 2947, 2998, 2999, 3015, 3023, 3030, 3033, 3036, 3042, 3059, 3083, 3086, 3093, 3094, 3109, 3119, 3134, 3612, 3757
Zero-point energy: 752 kJ/mol
Entropy at 298.15 K (vibrations below 60 cm^-1 counted as 60): 509.6 J/(mol K)
Rotational constants (GHz): 1.115, 0.488, 0.372

CC[C@H]1C[C@H](C2CC2)CC[C@H]1C(F)(F)F, C12H19F3

Harmonic vibrations (cm^-1): 53, 56, 66, 103, 132, 136, 159, 196, 211, 229, 267, 299, 321, 352, 364, 406, 440, 457, 492, 520, 555, 585, 632, 712, 762, 780, 810, 823, 831, 868, 885, 899, 924, 940, 978, 991, 1005, 1025, 1047, 1066, 1073, 1076, 1089, 1106, 1109, 1137, 1147, 1165, 1188, 1202, 1208, 1224, 1230, 1254, 1281, 1291, 1297, 1308, 1328, 1340, 1345, 1369, 1382, 1386, 1393, 1417, 1417, 1427, 1438, 1473, 1488, 1497, 1502, 1508, 1509, 1518, 1522, 2994, 3011, 3017, 3030, 3035, 3040, 3049, 3056, 3076, 3086, 3092, 3100, 3112, 3119, 3137, 3139, 3144, 3224, 3237
Zero-point energy: 776 kJ/mol
Entropy at 298.15 K (vibrations below 60 cm^-1 counted as 60): 506.3 J/(mol K)
Rotational constants (GHz): 1.087, 0.340, 0.290

CC[C@H]1C[C@@H](C2CC2)CC[C@H]1C(F)(F)F, C12H19F3

Harmonic vibrations (cm^-1): 41, 56, 73, 109, 132, 163, 179, 190, 217, 246, 271, 306, 315, 341, 367, 425, 434, 481, 490, 517, 533, 550, 608, 722, 776, 789, 811, 812, 831, 861, 883, 910, 929, 947, 969, 978, 994, 1047, 1052, 1058, 1073, 1090, 1095, 1115, 1131, 1138, 1146, 1158, 1184, 1200, 1203, 1218, 1224, 1244, 1269, 1280, 1302, 1305, 1318, 1332, 1349, 1376, 1383, 1387, 1394, 1404, 1420, 1438, 1441, 1473, 1493, 1498, 1502, 1507, 1510, 1519, 1520, 2977, 2986, 3033, 3036, 3037, 3038, 3041, 3060, 3078, 3084, 3086, 3103, 3110, 3129, 3137, 3141, 3145, 3224, 3237
Zero-point energy: 776 kJ/mol
Entropy at 298.15 K (vibrations below 60 cm^-1 counted as 60): 501.8 J/(mol K)
Rotational constants (GHz): 0.961, 0.381, 0.320